Relaxed molecules: calculated positions (Å); atoms in the order of the SMILES, hydrogens last

C=C(/C=C/N(C)C)[Si](C)(C)C:

atom,x (Å),y (Å),z (Å)
C1,2.320,-0.246,-1.536
C2,1.250,-0.160,-0.718
C3,0.239,0.858,-0.996
C4,-0.871,1.056,-0.256
N5,-1.811,2.056,-0.419
C6,-1.700,2.874,-1.604
C7,-3.172,1.688,-0.079
Si8,1.133,-1.357,0.727
C9,-0.414,-2.407,0.597
C10,2.610,-2.501,0.704
C11,1.139,-0.429,2.353
H12,3.100,-0.980,-1.390
H13,2.437,0.425,-2.380
H14,0.426,1.494,-1.855
H15,-1.081,0.415,0.592
H16,-0.720,3.345,-1.637
H17,-2.458,3.653,-1.566
H18,-1.837,2.293,-2.526
H19,-3.774,2.588,0.038
H20,-3.637,1.055,-0.845
H21,-3.177,1.146,0.865
H22,-0.425,-2.954,-0.346
H23,-1.331,-1.819,0.648
H24,-0.441,-3.137,1.408
H25,2.544,-3.195,1.545
H26,2.652,-3.093,-0.211
H27,3.548,-1.953,0.799
H28,0.289,0.246,2.457
H29,2.047,0.169,2.443
H30,1.115,-1.130,3.189

Bonds of each atom but hydrogen, with their lengths:
C1: C2 1.350, H12 1.081, H13 1.085
C2: C1 1.350, C3 1.461, Si8 1.880
C3: C2 1.461, C4 1.349, H14 1.085
C4: C3 1.349, N5 1.382, H15 1.084
N5: C4 1.382, C6 1.444, C7 1.450
C6: N5 1.444, H16 1.088, H17 1.088, H18 1.098
C7: N5 1.450, H19 1.089, H20 1.097, H21 1.089
Si8: C2 1.880, C9 1.874, C10 1.868, C11 1.872
C9: Si8 1.874, H22 1.090, H23 1.091, H24 1.091
C10: Si8 1.868, H25 1.092, H26 1.091, H27 1.090
C11: Si8 1.872, H28 1.090, H29 1.091, H30 1.091

Angles: C1–C2–C3 119°, C1–C2–Si8 118°, C3–C2–Si8 123°, C2–C3–C4 125°, C3–C4–N5 127°, C4–N5–C6 117°, C4–N5–C7 115°, C6–N5–C7 114°, C2–Si8–C9 111°, C2–Si8–C10 109°, C2–Si8–C11 111°, C9–Si8–C10 108°, C9–Si8–C11 110°, C10–Si8–C11 108°

C3=C4 E: C2 and N5 on opposite sides

CP(C)C[C@H](Br)c1ccc(N)cc1:

atom,x (Å),y (Å),z (Å)
C1,-1.522,1.326,-0.244
P2,-1.346,1.180,1.579
C3,-1.631,2.941,2.019
C4,0.500,1.186,1.782
C5,1.089,-0.212,1.702
Br6,3.006,-0.119,2.184
C7,0.919,-0.867,0.368
C8,0.082,-1.972,0.244
C9,-0.180,-2.539,-0.997
C10,0.407,-2.016,-2.149
N11,0.109,-2.542,-3.405
C12,1.257,-0.911,-2.026
C13,1.506,-0.348,-0.786
H14,-1.314,0.373,-0.728
H15,-0.859,2.088,-0.656
H16,-2.554,1.601,-0.464
H17,-0.975,3.610,1.461
H18,-1.465,3.087,3.085
H19,-2.666,3.200,1.801
H20,0.702,1.604,2.769
H21,0.966,1.840,1.041
H22,0.665,-0.841,2.480
H23,-0.384,-2.390,1.128
H24,-0.839,-3.394,-1.072
H25,-0.186,-3.504,-3.394
H26,0.817,-2.382,-4.101
H27,1.720,-0.496,-2.912
H28,2.177,0.498,-0.711

Bonds of each atom but hydrogen, with their lengths:
C1: P2 1.837, H14 1.089, H15 1.091, H16 1.090
P2: C1 1.837, C3 1.837, C4 1.857
C3: P2 1.837, H17 1.091, H18 1.089, H19 1.089
C4: P2 1.857, C5 1.519, H20 1.091, H21 1.093
C5: C4 1.519, Br6 1.979, C7 1.496, H22 1.087
Br6: C5 1.979
C7: C5 1.496, C8 1.392, C13 1.395
C8: C7 1.392, C9 1.389, H23 1.083
C9: C8 1.389, C10 1.395, H24 1.082
C10: C9 1.395, N11 1.394, C12 1.400
N11: C10 1.394, H25 1.006, H26 1.006
C12: C10 1.400, C13 1.384, H27 1.082
C13: C7 1.395, C12 1.384, H28 1.082

Angles: C1–P2–C3 98°, C1–P2–C4 102°, C3–P2–C4 97°, P2–C4–C5 112°, C4–C5–Br6 109°, C4–C5–C7 114°, Br6–C5–C7 110°, C5–C7–C8 120°, C5–C7–C13 122°, C8–C7–C13 118°, C7–C8–C9 121°, C8–C9–C10 120°, C9–C10–N11 121°, C9–C10–C12 119°, N11–C10–C12 120°, C10–C12–C13 121°, C7–C13–C12 121°

C5 [C@H]: H22, Br6, C7 anticlockwise seen from C4

CS(=O)(=O)[C@H](Cc1ccc(C(F)(F)F)cc1)N=O:

atom,x (Å),y (Å),z (Å)
C1,3.162,3.167,0.876
S2,1.827,2.457,1.781
O3,2.356,1.772,2.919
O4,0.802,3.445,1.934
C5,1.148,1.228,0.645
C6,0.069,0.442,1.387
C7,-0.671,-0.468,0.444
C8,-1.781,0.000,-0.258
C9,-2.445,-0.819,-1.160
C10,-1.995,-2.118,-1.368
C11,-2.740,-3.018,-2.310
F12,-3.264,-2.340,-3.335
F13,-3.757,-3.640,-1.696
F14,-1.952,-3.970,-2.819
C15,-0.892,-2.600,-0.674
C16,-0.234,-1.774,0.229
N17,2.240,0.297,0.244
O18,2.523,0.390,-0.926
H19,3.536,3.975,1.502
H20,2.789,3.560,-0.066
H21,3.932,2.417,0.723
H22,0.772,1.761,-0.229
H23,0.548,-0.124,2.184
H24,-0.616,1.157,1.845
H25,-2.130,1.012,-0.094
H26,-3.304,-0.451,-1.702
H27,-0.547,-3.610,-0.841
H28,0.628,-2.145,0.766

Bonds of each atom but hydrogen, with their lengths:
C1: S2 1.762, H19 1.088, H20 1.087, H21 1.086
S2: C1 1.762, O3 1.430, O4 1.432, C5 1.806
O3: S2 1.430
O4: S2 1.432
C5: S2 1.806, C6 1.527, N17 1.490, H22 1.091
C6: C5 1.527, C7 1.505, H23 1.089, H24 1.091
C7: C6 1.505, C8 1.394, C16 1.394
C8: C7 1.394, C9 1.388, H25 1.083
C9: C8 1.388, C10 1.390, H26 1.080
C10: C9 1.390, C11 1.501, C15 1.389
C11: C10 1.501, F12 1.336, F13 1.341, F14 1.337
F12: C11 1.336
F13: C11 1.341
F14: C11 1.337
C15: C10 1.389, C16 1.389, H27 1.080
C16: C7 1.394, C15 1.389, H28 1.081
N17: C5 1.490, O18 1.207
O18: N17 1.207

Angles: C1–S2–O3 109°, C1–S2–O4 109°, C1–S2–C5 104°, O3–S2–O4 121°, O3–S2–C5 108°, O4–S2–C5 106°, S2–C5–C6 108°, S2–C5–N17 109°, C6–C5–N17 109°, C5–C6–C7 111°, C6–C7–C8 120°, C6–C7–C16 121°, C8–C7–C16 119°, C7–C8–C9 121°, C8–C9–C10 120°, C9–C10–C11 120°, C9–C10–C15 120°, C11–C10–C15 120°, C10–C11–F12 112°, C10–C11–F13 112°, C10–C11–F14 112°, F12–C11–F13 107°, F12–C11–F14 107°, F13–C11–F14 107°, C10–C15–C16 120°, C7–C16–C15 121°, C5–N17–O18 113°

C5 [C@H]: H22, C6, N17 anticlockwise seen from S2

C=C(C)[C@H]1NC(=O)[C@@H]1c1ccc(C(F)(F)F)cc1:

atom,x (Å),y (Å),z (Å)
C1,1.767,1.496,-3.525
C2,0.793,1.121,-2.696
C3,-0.519,1.837,-2.589
C4,0.933,-0.047,-1.774
N5,2.187,-0.795,-1.819
C6,2.498,-0.633,-0.499
O7,3.372,-1.073,0.197
C8,1.275,0.283,-0.275
C9,0.288,-0.132,0.767
C10,0.143,-1.474,1.123
C11,-0.814,-1.860,2.051
C12,-1.634,-0.902,2.636
C13,-2.637,-1.303,3.675
F14,-3.745,-0.554,3.611
F15,-3.011,-2.580,3.547
F16,-2.148,-1.162,4.916
C17,-1.494,0.440,2.301
C18,-0.534,0.818,1.372
H19,1.645,2.352,-4.173
H20,2.706,0.962,-3.567
H21,-0.556,2.695,-3.257
H22,-0.689,2.186,-1.569
H23,-1.347,1.169,-2.836
H24,0.053,-0.692,-1.837
H25,2.578,-1.406,-2.516
H26,1.568,1.326,-0.157
H27,0.792,-2.220,0.686
H28,-0.920,-2.900,2.322
H29,-2.128,1.182,2.764
H30,-0.422,1.863,1.116

Bonds of each atom but hydrogen, with their lengths:
C1: C2 1.333, H19 1.081, H20 1.081
C2: C1 1.333, C3 1.498, C4 1.495
C3: C2 1.498, H21 1.088, H22 1.091, H23 1.092
C4: C2 1.495, N5 1.461, C8 1.573, H24 1.093
N5: C4 1.461, C6 1.366, H25 1.006
C6: N5 1.366, O7 1.201, C8 1.544
O7: C6 1.201
C8: C4 1.573, C6 1.544, C9 1.494, H26 1.090
C9: C8 1.494, C10 1.396, C18 1.394
C10: C9 1.396, C11 1.388, H27 1.081
C11: C10 1.388, C12 1.390, H28 1.080
C12: C11 1.390, C13 1.499, C17 1.390
C13: C12 1.499, F14 1.339, F15 1.337, F16 1.341
F14: C13 1.339
F15: C13 1.337
F16: C13 1.341
C17: C12 1.390, C18 1.388, H29 1.080
C18: C9 1.394, C17 1.388, H30 1.082

Angles: C1–C2–C3 123°, C1–C2–C4 122°, C3–C2–C4 114°, C2–C4–N5 117°, C2–C4–C8 116°, N5–C4–C8 87°, C4–N5–C6 96°, N5–C6–O7 133°, N5–C6–C8 92°, O7–C6–C8 135°, C4–C8–C6 85°, C4–C8–C9 118°, C6–C8–C9 117°, C8–C9–C10 121°, C8–C9–C18 120°, C10–C9–C18 119°, C9–C10–C11 121°, C10–C11–C12 120°, C11–C12–C13 120°, C11–C12–C17 120°, C13–C12–C17 120°, C12–C13–F14 112°, C12–C13–F15 112°, C12–C13–F16 112°, F14–C13–F15 107°, F14–C13–F16 107°, F15–C13–F16 107°, C12–C17–C18 120°, C9–C18–C17 121°

C=C[C@H](OC(F)(F)F)S/C=C\[C@@H]1CO1:

atom,x (Å),y (Å),z (Å)
C1,2.267,-1.618,1.111
C2,1.924,-1.040,-0.036
C3,1.715,0.427,-0.222
O4,1.938,1.096,1.024
C5,2.654,2.230,0.954
F6,2.119,3.132,0.129
F7,2.718,2.749,2.165
F8,3.901,2.010,0.522
S9,0.060,0.792,-0.879
C10,-0.904,-0.012,0.345
C11,-2.105,-0.550,0.109
C12,-2.749,-0.634,-1.209
C13,-4.203,-0.491,-1.346
O14,-3.594,-1.778,-1.405
H15,2.435,-1.040,2.008
H16,2.386,-2.689,1.166
H17,1.748,-1.627,-0.927
H18,2.394,0.816,-0.981
H19,-0.497,0.015,1.346
H20,-2.665,-0.965,0.938
H21,-2.133,-0.388,-2.067
H22,-4.796,-0.306,-0.458
H23,-4.613,-0.130,-2.280

Bonds of each atom but hydrogen, with their lengths:
C1: C2 1.329, H15 1.080, H16 1.079
C2: C1 1.329, C3 1.493, H17 1.081
C3: C2 1.493, O4 1.432, S9 1.818, H18 1.090
O4: C3 1.432, C5 1.343
C5: O4 1.343, F6 1.334, F7 1.319, F8 1.338
F6: C5 1.334
F7: C5 1.319
F8: C5 1.338
S9: C3 1.818, C10 1.753
C10: S9 1.753, C11 1.337, H19 1.081
C11: C10 1.337, C12 1.469, H20 1.083
C12: C11 1.469, C13 1.467, O14 1.436, H21 1.084
C13: C12 1.467, O14 1.425, H22 1.084, H23 1.082
O14: C12 1.436, C13 1.425

Angles: C1–C2–C3 125°, C2–C3–O4 109°, C2–C3–S9 112°, O4–C3–S9 111°, C3–O4–C5 116°, O4–C5–F6 113°, O4–C5–F7 108°, O4–C5–F8 112°, F6–C5–F7 109°, F6–C5–F8 107°, F7–C5–F8 108°, C3–S9–C10 99°, S9–C10–C11 124°, C10–C11–C12 125°, C11–C12–C13 121°, C11–C12–O14 115°, C13–C12–O14 59°, C12–C13–O14 59°, C12–O14–C13 62°

C3 [C@H]: H18, O4, S9 anticlockwise seen from C2
C10=C11 Z: S9 and C12 on the same side

C=C/C=C/C(=O)c1cccs1:

atom,x (Å),y (Å),z (Å)
C1,-3.325,-2.898,0.545
C2,-2.495,-1.874,0.785
C3,-1.384,-1.551,-0.085
C4,-0.539,-0.527,0.123
C5,0.569,-0.272,-0.823
O6,0.784,-0.998,-1.782
C7,1.425,0.899,-0.577
C8,1.362,1.859,0.407
C9,2.381,2.833,0.281
C10,3.193,2.587,-0.794
S11,2.732,1.190,-1.654
H12,-3.189,-3.530,-0.322
H13,-4.150,-3.123,1.205
H14,-2.644,-1.250,1.658
H15,-1.222,-2.173,-0.958
H16,-0.662,0.122,0.979
H17,0.616,1.870,1.186
H18,2.507,3.671,0.948
H19,4.041,3.166,-1.121

Bonds of each atom but hydrogen, with their lengths:
C1: C2 1.340, H12 1.081, H13 1.080
C2: C1 1.340, C3 1.448, H14 1.083
C3: C2 1.448, C4 1.344, H15 1.084
C4: C3 1.344, C5 1.479, H16 1.081
C5: C4 1.479, O6 1.222, C7 1.471
O6: C5 1.222
C7: C5 1.471, C8 1.376, S11 1.718
C8: C7 1.376, C9 1.415, H17 1.079
C9: C8 1.415, C10 1.369, H18 1.078
C10: C9 1.369, S11 1.704, H19 1.078
S11: C7 1.718, C10 1.704

Angles: C1–C2–C3 123°, C2–C3–C4 124°, C3–C4–C5 120°, C4–C5–O6 122°, C4–C5–C7 118°, O6–C5–C7 120°, C5–C7–C8 130°, C5–C7–S11 118°, C8–C7–S11 111°, C7–C8–C9 113°, C8–C9–C10 112°, C9–C10–S11 113°, C7–S11–C10 92°

C3=C4 E: C2 and C5 on opposite sides